Calculated reaction enthalpies from bond strengths (isolated molecules, 298.15 K, bond dissociation enthalpies in kJ/mol, ±2 kJ/mol)

CC(=O)c1cccc(S(=O)(=O)NCC2CC2)c1 + hydrogen sulfide (S) → methanethiol (CS) + O=Cc1cccc(S(=O)(=O)NCC2CC2)c1: ΔH 46.9 kJ/mol
  broken: C-C in CC(=O)c1cccc(S(=O)(=O)NCC2CC2)c1 360.3, S-H in hydrogen sulfide (S) 380.5
  formed: C-S in methanethiol (CS) 311.1, C-H in O=Cc1cccc(S(=O)(=O)NCC2CC2)c1 382.8

C=CC(=O)CCO + hydrogen chloride (Cl) → C=CC(=O)Cl + ethanol (CCO): ΔH 15.8 kJ/mol
  broken: C-C in C=CC(=O)CCO 360.8, Cl-H in hydrogen chloride (Cl) 431.1
  formed: C-Cl in C=CC(=O)Cl 349.8, C-H in ethanol (CCO) 426.3